Calculated geometry (isolated molecules, Å, at the energy minimum)

**C=C[C@@H](OC(C)=O)C(N)=O, C6H9NO3**

Rotational constants (GHz): 1.692, 1.051, 0.784

19
C=C[C@@H](OC(C)=O)C(N)=O C6H9NO3
O 0.161 0.718 0.356
O 0.030 -0.861 1.956
H -0.243 2.253 2.343
C 1.810 -0.366 -2.384
O -2.040 -0.024 -1.872
H 1.450 1.790 2.431
H 0.282 1.087 -2.355
H 0.296 1.093 3.590
N -2.061 -1.329 -0.017
H 2.238 -1.246 -1.922
C 0.432 1.431 2.569
C 0.723 0.218 -1.887
C -1.465 -0.525 -0.928
H -3.058 -1.437 -0.069
C 0.183 0.293 1.629
C 0.032 -0.297 -0.674
H -1.564 -1.602 0.814
H 0.498 -1.212 -0.311
H 2.296 0.017 -3.269

**COC(=O)C(=S)CCF, C5H7FO2S**

Rotational constants (GHz): 1.690, 1.019, 0.784

16
COC(=O)C(=S)CCF C5H7FO2S
O 1.470 -1.181 -0.015
O 0.322 0.103 -1.454
H -2.029 0.054 -0.301
H 0.922 -2.404 -1.602
H 2.405 -1.465 -1.845
C -0.833 1.601 0.635
H -0.732 2.162 -0.297
F -2.263 0.033 1.694
H -0.922 2.295 1.467
H -2.960 1.398 0.397
S 1.365 0.865 2.121
C 0.722 -0.135 -0.339
C -2.088 0.760 0.525
H 2.401 -2.831 -0.694
C 1.819 -2.024 -1.121
C 0.402 0.768 0.829